**Calculated geometry of CC(=O)N[C@@H]1S[C@H](CN)[C@@H]1Cl, C6H11ClN2OS (isolated molecules, Å, at the energy minimum)**

22
C6H11ClN2OS
C -2.322 2.335 0.294
C -1.001 2.013 0.946
O -0.620 2.577 1.956
N -0.287 1.028 0.329
C 0.965 0.590 0.824
S 2.276 0.438 -0.472
C 1.796 -1.318 -0.228
C 0.931 -1.926 -1.324
N -0.329 -1.218 -1.566
C 1.136 -0.920 1.098
Cl -0.329 -1.820 1.574
H -2.377 1.988 -0.736
H -3.115 1.860 0.869
H -2.475 3.409 0.332
H -0.616 0.574 -0.513
H 1.234 1.226 1.661
H 2.662 -1.963 -0.085
H 1.520 -1.913 -2.240
H 0.764 -2.974 -1.061
H -1.070 -1.650 -1.030
H -0.584 -1.287 -2.540
H 1.842 -1.048 1.913

Rotational constants (GHz): 1.074, 0.624, 0.554